Calculated tautomers (gas phase, 298.15 K, from a machine-learned potential, ±1.9 kJ/mol):

| tautomer A | tautomer B | ΔH (A to B) (kJ/mol) | ΔG (A to B) (kJ/mol) | B at equilibrium (%) |
| --- | --- | --- | --- | --- |
| NC(=O)c1nc(CO)co1 | N=C(O)c1nc(CO)co1 | 52.7 | 54.8 | <1 |
| NCC#CC[N+](=O)[O-] | NCC#CC=[N+]([O-])O | 28.3 | 28.5 | <1 |
| CS(=O)(=O)C1CCC(C(=O)O)CC1 | CS(=O)(=O)C1CCC(=C(O)O)CC1 | 106.6 | 104.5 | <1 |
| C=CC1CC(O)C(=O)O1 | C=CC1C=C(O)C(O)O1 | 93.6 | 92.3 | <1 |
| C=CC1CC(O)C(=O)O1 | C=CC1CC(O)=C(O)O1 | 115.5 | 112.0 | <1 |
| C=CC1CC(O)C(=O)O1 | C=CC1CC(=O)C(O)O1 | 58.2 | 56.6 | <1 |
| COC(=O)c1cc(C#N)n[nH]1 | COC(=O)C1C=C(C#N)N=N1 | 143.8 | 142.0 | <1 |
| COC(=O)c1cc(C#N)n[nH]1 | COC(O)=C1C=C(C#N)N=N1 | 124.7 | 125.9 | <1 |
| COC(=O)c1cc(C#N)n[nH]1 | COC(=O)c1cc(C#N)[nH]n1 | 13.9 | 13.8 | <1 |
| CC(=O)NCC(=O)NCCl | C=C(O)NCC(=O)NCCl | 113.9 | 114.7 | <1 |
| CC(=O)NCC(=O)NCCl | CC(O)=NCC(=O)NCCl | 58.1 | 61.5 | <1 |
| CC(=O)NCC(=O)NCCl | CC(=O)NCC(O)=NCCl | 55.1 | 56.9 | <1 |
| CC(=O)NCC(=O)NCCl | CC(=O)NC=C(O)NCCl | 79.8 | 83.1 | <1 |